**Conformers, calculated (gas phase, atoms numbered as in the SMILES, hydrogens last, ±0.1 kcal/mol)**

NC(=O)[C@H]1CCN[C@@H](CC[C@@H](O)CO)CC1:

{"conformer": "1", "shape": "H17-N1-C2-O3 -6°; N1-C2-C4-C5 -120°; N7-C8-C9-C10 69°; C8-C9-C10-C11 -76°; C9-C10-C11-O12 76°; hydrogen bond N1-H···O12 2.11 Å; hydrogen bond O12-H···N7 1.76 Å; hydrogen bond O14-H···O12 2.19 Å", "energy_above_the_lowest_kcal_per_mol": 0.00}
{"conformer": "2", "shape": "H17-N1-C2-O3 -170°; N1-C2-C4-C5 -79°; N7-C8-C9-C10 -59°; C8-C9-C10-C11 -167°; C9-C10-C11-O12 176°; hydrogen bond N1-H···N7 2.10 Å; hydrogen bond O12-H···O14 2.21 Å", "energy_above_the_lowest_kcal_per_mol": 3.77}
{"conformer": "3", "shape": "H17-N1-C2-O3 3°; N1-C2-C4-C5 -84°; N7-C8-C9-C10 -178°; C8-C9-C10-C11 -174°; C9-C10-C11-O12 -180°", "energy_above_the_lowest_kcal_per_mol": 3.84}
{"conformer": "4", "shape": "H17-N1-C2-O3 0°; N1-C2-C4-C5 159°; N7-C8-C9-C10 -67°; C8-C9-C10-C11 171°; C9-C10-C11-O12 62°; hydrogen bond N7-H···O3 2.22 Å", "energy_above_the_lowest_kcal_per_mol": 4.55}
{"conformer": "5", "shape": "H17-N1-C2-O3 169°; N1-C2-C4-C5 170°; N7-C8-C9-C10 -178°; C8-C9-C10-C11 57°; C9-C10-C11-O12 53°", "energy_above_the_lowest_kcal_per_mol": 5.10}

NC(=O)[C@H]1CCN[C@@H](/N=N/[C@H]2SCCC[C@H]2Cl)N1:

{"conformer": "1", "shape": "H19-N1-C2-O3 2°; N1-C2-C4-C5 -142°; N7-C8-N9-N10 -140°; N9-N10-C11-S12 107°", "energy_above_the_lowest_kcal_per_mol": 0.00}
{"conformer": "2", "shape": "H19-N1-C2-O3 176°; N1-C2-C4-C5 -150°; N7-C8-N9-N10 -122°; N9-N10-C11-S12 122°; C2 on C4 equatorial; N9 on C8 equatorial; N10 on C11 equatorial; Cl17 on C16 axial", "energy_above_the_lowest_kcal_per_mol": 1.46}
{"conformer": "3", "shape": "H19-N1-C2-O3 176°; N1-C2-C4-C5 -150°; N7-C8-N9-N10 -125°; N9-N10-C11-S12 112°; C2 on C4 equatorial; N9 on C8 equatorial; N10 on C11 equatorial; Cl17 on C16 axial", "energy_above_the_lowest_kcal_per_mol": 1.46}
{"conformer": "4", "shape": "H19-N1-C2-O3 2°; N1-C2-C4-C5 -149°; N7-C8-N9-N10 -127°; N9-N10-C11-S12 -6°", "energy_above_the_lowest_kcal_per_mol": 2.99}

NC(=O)[C@H]1CCN[C@@](O)(/C=N/COc2ccc(Cl)c3nnoc23)C1:

{"conformer": "1", "shape": "H25-N1-C2-O3 -176°; N1-C2-C4-C5 116°; N7-C8-O9-H33 100°; N7-C8-C10-N11 -109°; C10-N11-C12-O13 -1°; C2 on C4 equatorial; O9 on C8 axial; C10 on C8 equatorial; hydrogen bond O9-H···N11 2.05 Å", "energy_above_the_lowest_kcal_per_mol": 0.00}
{"conformer": "2", "shape": "H25-N1-C2-O3 -178°; N1-C2-C4-C5 128°; N7-C8-O9-H33 119°; N7-C8-C10-N11 -124°; C10-N11-C12-O13 -9°; C2 on C4 equatorial; O9 on C8 axial; C10 on C8 equatorial; hydrogen bond O9-H···N11 2.01 Å", "energy_above_the_lowest_kcal_per_mol": 0.42}
{"conformer": "3", "shape": "H25-N1-C2-O3 169°; N1-C2-C4-C5 179°; N7-C8-O9-H33 -40°; N7-C8-C10-N11 -11°; C10-N11-C12-O13 -151°; C2 on C4 axial; O9 on C8 equatorial; C10 on C8 axial", "energy_above_the_lowest_kcal_per_mol": 2.36}
{"conformer": "4", "shape": "H25-N1-C2-O3 5°; N1-C2-C4-C5 13°; N7-C8-O9-H33 119°; N7-C8-C10-N11 -123°; C10-N11-C12-O13 2°; C2 on C4 equatorial; O9 on C8 axial; C10 on C8 equatorial; hydrogen bond O9-H···N11 2.00 Å", "energy_above_the_lowest_kcal_per_mol": 3.38}
{"conformer": "5", "shape": "H25-N1-C2-O3 -178°; N1-C2-C4-C5 52°; N7-C8-O9-H33 -43°; N7-C8-C10-N11 -2°; C10-N11-C12-O13 164°; C2 on C4 axial; O9 on C8 equatorial; C10 on C8 axial", "energy_above_the_lowest_kcal_per_mol": 4.78}

NC(=O)[C@H]1CCN[C@@](O)(/C=N\COc2ccc(Cl)c3nnoc23)C1:

{"conformer": "1", "shape": "H25-N1-C2-O3 -1°; N1-C2-C4-C5 12°; N7-C8-O9-H33 -169°; N7-C8-C10-N11 -151°; C10-N11-C12-O13 -42°; C2 on C4 equatorial; O9 on C8 axial; C10 on C8 equatorial", "energy_above_the_lowest_kcal_per_mol": 0.00}
{"conformer": "2", "shape": "H25-N1-C2-O3 6°; N1-C2-C4-C5 95°; N7-C8-O9-H33 -164°; N7-C8-C10-N11 -90°; C10-N11-C12-O13 163°; C2 on C4 equatorial; O9 on C8 axial; C10 on C8 equatorial", "energy_above_the_lowest_kcal_per_mol": 1.60}
{"conformer": "3", "shape": "H25-N1-C2-O3 -175°; N1-C2-C4-C5 116°; N7-C8-O9-H33 62°; N7-C8-C10-N11 40°; C10-N11-C12-O13 158°; C2 on C4 equatorial; O9 on C8 axial; C10 on C8 equatorial", "energy_above_the_lowest_kcal_per_mol": 2.92}
{"conformer": "4", "shape": "H25-N1-C2-O3 176°; N1-C2-C4-C5 96°; N7-C8-O9-H33 -175°; N7-C8-C10-N11 57°; C10-N11-C12-O13 -152°; C2 on C4 equatorial; O9 on C8 axial; C10 on C8 equatorial", "energy_above_the_lowest_kcal_per_mol": 3.33}
{"conformer": "5", "shape": "H25-N1-C2-O3 4°; N1-C2-C4-C5 98°; N7-C8-O9-H33 -176°; N7-C8-C10-N11 -72°; C10-N11-C12-O13 -154°; C2 on C4 equatorial; O9 on C8 axial; C10 on C8 equatorial", "energy_above_the_lowest_kcal_per_mol": 4.56}

NC(=O)[C@H]1CCN[C@](Oc2ccoc2)(B(O)O)[C@]1(F)C=O:

{"conformer": "1", "shape": "H22-N1-C2-O3 -162°; N1-C2-C4-C5 -101°; N7-C8-O9-C10 -59°; C8-O9-C10-C11 -161°; N7-C8-B15-O16 -54°; C2 on C4 equatorial; O9 on C8 equatorial; B15 on C8 axial; F19 on C18 axial; C20 on C18 equatorial", "energy_above_the_lowest_kcal_per_mol": 0.00}
{"conformer": "2", "shape": "H22-N1-C2-O3 -12°; N1-C2-C4-C5 177°; N7-C8-O9-C10 -61°; C8-O9-C10-C11 -165°; N7-C8-B15-O16 -36°; C2 on C4 axial; O9 on C8 axial; B15 on C8 equatorial; F19 on C18 equatorial; C20 on C18 axial", "energy_above_the_lowest_kcal_per_mol": 0.85}
{"conformer": "3", "shape": "H22-N1-C2-O3 179°; N1-C2-C4-C5 -87°; N7-C8-O9-C10 -63°; C8-O9-C10-C11 -157°; N7-C8-B15-O16 -33°; hydrogen bond N7-H···O16 2.26 Å", "energy_above_the_lowest_kcal_per_mol": 4.22}
{"conformer": "4", "shape": "H22-N1-C2-O3 7°; N1-C2-C4-C5 3°; N7-C8-O9-C10 -57°; C8-O9-C10-C11 161°; N7-C8-B15-O16 -21°", "energy_above_the_lowest_kcal_per_mol": 4.88}
{"conformer": "5", "shape": "H22-N1-C2-O3 8°; N1-C2-C4-C5 -84°; N7-C8-O9-C10 -72°; C8-O9-C10-C11 -155°; N7-C8-B15-O16 170°; C2 on C4 equatorial; O9 on C8 equatorial; B15 on C8 axial; F19 on C18 axial; C20 on C18 equatorial", "energy_above_the_lowest_kcal_per_mol": 5.87}

NC(=O)[C@H]1CCN[C@@](Oc2ccoc2)(B(O)O)[C@@]1(F)C=O:

{"conformer": "1", "shape": "H22-N1-C2-O3 -8°; N1-C2-C4-C5 111°; N7-C8-O9-C10 143°; C8-O9-C10-C11 -133°; N7-C8-B15-O16 -55°; C2 on C4 equatorial; O9 on C8 axial; B15 on C8 equatorial; F19 on C18 equatorial; C20 on C18 axial; hydrogen bond O17-H···O21 1.93 Å", "energy_above_the_lowest_kcal_per_mol": 0.00}
{"conformer": "2", "shape": "H22-N1-C2-O3 -162°; N1-C2-C4-C5 -60°; N7-C8-O9-C10 68°; C8-O9-C10-C11 162°; N7-C8-B15-O16 17°; C2 on C4 equatorial; O9 on C8 axial; B15 on C8 equatorial; F19 on C18 equatorial; C20 on C18 axial", "energy_above_the_lowest_kcal_per_mol": 3.86}
{"conformer": "3", "shape": "H22-N1-C2-O3 -6°; N1-C2-C4-C5 -139°; N7-C8-O9-C10 147°; C8-O9-C10-C11 -139°; N7-C8-B15-O16 -73°; C2 on C4 equatorial; O9 on C8 axial; B15 on C8 equatorial; F19 on C18 equatorial; C20 on C18 axial; hydrogen bond N1-H···O21 2.15 Å", "energy_above_the_lowest_kcal_per_mol": 4.84}
{"conformer": "4", "shape": "H22-N1-C2-O3 2°; N1-C2-C4-C5 -177°; N7-C8-O9-C10 67°; C8-O9-C10-C11 160°; N7-C8-B15-O16 11°; hydrogen bond N7-H···O16 2.22 Å", "energy_above_the_lowest_kcal_per_mol": 5.43}
{"conformer": "5", "shape": "H22-N1-C2-O3 -162°; N1-C2-C4-C5 -55°; N7-C8-O9-C10 55°; C8-O9-C10-C11 24°; N7-C8-B15-O16 -1°; C2 on C4 equatorial; O9 on C8 axial; B15 on C8 equatorial; F19 on C18 equatorial; C20 on C18 axial", "energy_above_the_lowest_kcal_per_mol": 6.94}